## Proton affinities (calculated, isolated molecules, 298.15 K, from a machine-learned potential, ±2 kJ/mol)

### Oc1ccc2c(C(F)(F)F)c[nH]c2c1

| ion formed | atom | proton affinity (kJ/mol) |
| --- | --- | --- |
| [OH2+]c1ccc2c(C(F)(F)F)c[nH]c2c1 | O | 748.3 |

### COCC1CCC(CC(C)=O)CC1

| ion formed | atom | proton affinity (kJ/mol) |
| --- | --- | --- |
| COCC1CCC(CC(C)=[OH+])CC1 | O | 846.5 |

### CN(C)c1ccccc1-c1ccccc1

| ion formed | atom | proton affinity (kJ/mol) |
| --- | --- | --- |
| C[NH+](C)c1ccccc1-c1ccccc1 | N | 970.7 |

### O=C(CCl)OCC1CC1

| ion formed | atom | proton affinity (kJ/mol) |
| --- | --- | --- |
| [OH+]=C(CCl)OCC1CC1 | O | 834.2 |
| O=C(CCl)[OH+]CC1CC1 | O | 762.7 |

### CN(C)c1ccc(OS(=O)(=O)O)cc1

| ion formed | atom | proton affinity (kJ/mol) |
| --- | --- | --- |
| C[NH+](C)c1ccc(OS(=O)(=O)O)cc1 | N | 918.3 |
| CN(C)c1ccc(OS(=O)(O)=[OH+])cc1 | O | 782.4 |
| CN(C)c1ccc([OH+]S(=O)(=O)O)cc1 | O | 735.9 |
| CN(C)c1ccc(OS(=O)(=O)[OH2+])cc1 | O | 717.7 |

### C=CCC(O)CN(C)C

| ion formed | atom | proton affinity (kJ/mol) |
| --- | --- | --- |
| C=CCC(O)C[NH+](C)C | N | 975.2 |

### COC1COCO1

| ion formed | atom | proton affinity (kJ/mol) |
| --- | --- | --- |
| C[OH+]C1COCO1 | O | 807.7 |
| COC1C[OH+]CO1 | O | 793.3 |

### CC#CC(O)CC(C)=O

| ion formed | atom | proton affinity (kJ/mol) |
| --- | --- | --- |
| CC#CC(O)CC(C)=[OH+] | O | 879.5 |

### C#Cc1cc(N)cc(C(N)=O)n1

| ion formed | atom | proton affinity (kJ/mol) |
| --- | --- | --- |
| C#Cc1cc(N)cc(C(N)=O)[nH+]1 | N | 960.5 |
| C#Cc1cc(N)cc(C(N)=[OH+])n1 | O | 912.4 |
| C#Cc1cc([NH3+])cc(C(N)=O)n1 | N | 829.0 |

### CC(=O)C(O)C(=O)OCN

| ion formed | atom | proton affinity (kJ/mol) |
| --- | --- | --- |
| CC(=O)C(O)C(=O)OC[NH3+] | N | 896.0 |

### OB(O)C=C(c1ccc(F)cc1)C1CC1

| ion formed | atom | proton affinity (kJ/mol) |
| --- | --- | --- |
| OB([OH2+])C=C(c1ccc(F)cc1)C1CC1 | O | 815.9 |